Conformers (computed, gas phase, atoms numbered as in the SMILES, hydrogens last, ±0.4 kJ/mol):

C[Si](C)(C)[C@H]1CSC[C@H]1COC1CCCCC1

conformer: shape, energy above the lowest (kJ/mol)
1: C1-Si2-C5-C6 -47°; C8-C9-C10-O11 -61°; C9-C10-O11-C12 169°; C10-O11-C12-C13 72°; O11 on C12 equatorial, 0.0
2: C1-Si2-C5-C6 -40°; C8-C9-C10-O11 -66°; C9-C10-O11-C12 -84°; C10-O11-C12-C13 157°; O11 on C12 equatorial, 4.2
3: C1-Si2-C5-C6 -176°; C8-C9-C10-O11 63°; C9-C10-O11-C12 -172°; C10-O11-C12-C13 81°; O11 on C12 equatorial, 5.3
4: C1-Si2-C5-C6 155°; C8-C9-C10-O11 57°; C9-C10-O11-C12 -163°; C10-O11-C12-C13 171°; O11 on C12 equatorial, 6.5
5: C1-Si2-C5-C6 -81°; C8-C9-C10-O11 -63°; C9-C10-O11-C12 -176°; C10-O11-C12-C13 164°; O11 on C12 equatorial, 6.9

CS(=O)(=O)[C@]1(S)CCCC[C@@H](CCO)S1

1: C1-S2-C5-S6 64°; S2-C5-S6-H19 59°; C10-C11-C12-C13 -171°; C11-C12-C13-O14 173°; C12-C13-O14-H33 174°, 0.0
2: C1-S2-C5-S6 -178°; S2-C5-S6-H19 -47°; C10-C11-C12-C13 -170°; C11-C12-C13-O14 57°; C12-C13-O14-H33 72°, 7.3
3: C1-S2-C5-S6 -59°; S2-C5-S6-H19 125°; C10-C11-C12-C13 -88°; C11-C12-C13-O14 64°; C12-C13-O14-H33 -178°, 7.4
4: C1-S2-C5-S6 -61°; S2-C5-S6-H19 141°; C10-C11-C12-C13 61°; C11-C12-C13-O14 176°; C12-C13-O14-H33 64°, 8.7
5: C1-S2-C5-S6 -63°; S2-C5-S6-H19 145°; C10-C11-C12-C13 -58°; C11-C12-C13-O14 -53°; C12-C13-O14-H33 -59°, 10.4

C#CC/C=C(/Br)C1CC1

1: C2-C3-C4-C5 -117°; C4-C5-C7-C8 -144°, 0.0
2: C2-C3-C4-C5 -110°; C4-C5-C7-C8 115°, 0.2
3: C2-C3-C4-C5 -130°; C4-C5-C7-C8 -49°, 2.9
4: C2-C3-C4-C5 -107°; C4-C5-C7-C8 31°, 16.3